## Conformers of C1CC[C@@]2(Cc3nn[nH]n3)CNC[C@@H]2C1 (calculated, isolated molecules, atoms numbered as in the SMILES, hydrogens last, machine-learned potential, ±0.1 kcal/mol)

{"conformer": "1", "shape": "C3-C4-C5-C6 62°; C4-C5-C6-N7 89°; C5 on C4 axial; C11 on C4 equatorial; C13 on C14 equatorial", "energy_above_the_lowest_kcal_per_mol": 0.00}
{"conformer": "2", "shape": "C3-C4-C5-C6 56°; C4-C5-C6-N7 -95°; C5 on C4 axial; C11 on C4 equatorial; C13 on C14 equatorial", "energy_above_the_lowest_kcal_per_mol": 0.04}
{"conformer": "3", "shape": "C3-C4-C5-C6 -180°; C4-C5-C6-N7 -73°; C5 on C4 axial; C11 on C4 equatorial; C13 on C14 equatorial", "energy_above_the_lowest_kcal_per_mol": 1.71}
{"conformer": "4", "shape": "C3-C4-C5-C6 -178°; C4-C5-C6-N7 104°; C5 on C4 axial; C11 on C4 equatorial; C13 on C14 equatorial", "energy_above_the_lowest_kcal_per_mol": 2.11}
{"conformer": "5", "shape": "C3-C4-C5-C6 -37°; C4-C5-C6-N7 -92°; C5 on C4 axial; C11 on C4 equatorial; C13 on C14 equatorial", "energy_above_the_lowest_kcal_per_mol": 4.20}